## Electron affinities of radicals, calculated (gas phase, 298.15 K, ±0.03 eV)

| radical | anion | electron affinity (eV) |
| --- | --- | --- |
| [CH2]C(=O)Nc1cc2ccc(CO)cc2o1 | [CH2-]C(=O)Nc1cc2ccc(CO)cc2o1 | 2.277 |
| CC(=O)[N]c1cc2ccc(CO)cc2o1 | CC(=O)[N-]c1cc2ccc(CO)cc2o1 | 2.842 |
| CC(=O)Nc1cc2ccc(C[O])cc2o1 | CC(=O)Nc1cc2ccc(C[O-])cc2o1 | 2.235 |
| [C]#CCCC(C#N)c1ccc(C#N)cc1 | [C-]#CCCC(C#N)c1ccc(C#N)cc1 | 3.731 |
| C#CCC[C](C#N)c1ccc(C#N)cc1 | C#CCC[C-](C#N)c1ccc(C#N)cc1 | 2.699 |
| [NH]c1ccncc1OC1CC1OCc1ccc2ccccc2c1 | [NH-]c1ccncc1OC1CC1OCc1ccc2ccccc2c1 | 2.648 |